## Conformers, calculated (gas phase, atoms numbered as in the SMILES, hydrogens last, machine-learned potential, ±0.004 eV)

### CO/C=C/C(=O)OCc1ccco1

conformer	shape	relative energy (eV)
1	C1-O2-C3-C4 0°; C3-C4-C5-O6 1°; C4-C5-O7-C8 179°; C5-O7-C8-C9 -82°; O7-C8-C9-C10 91°	0.000
2	C1-O2-C3-C4 0°; C3-C4-C5-O6 180°; C4-C5-O7-C8 -179°; C5-O7-C8-C9 177°; O7-C8-C9-C10 106°	0.047
3	C1-O2-C3-C4 0°; C3-C4-C5-O6 1°; C4-C5-O7-C8 178°; C5-O7-C8-C9 -88°; O7-C8-C9-C10 0°	0.082
4	C1-O2-C3-C4 1°; C3-C4-C5-O6 -177°; C4-C5-O7-C8 -177°; C5-O7-C8-C9 106°; O7-C8-C9-C10 106°	0.085
5	C1-O2-C3-C4 0°; C3-C4-C5-O6 0°; C4-C5-O7-C8 -179°; C5-O7-C8-C9 178°; O7-C8-C9-C10 -52°	0.092

### CO/C=C\C(=O)OCc1ccco1

conformer	shape	relative energy (eV)
1	C1-O2-C3-C4 -179°; C3-C4-C5-O6 0°; C4-C5-O7-C8 178°; C5-O7-C8-C9 -82°; O7-C8-C9-C10 91°	0.000
2	C1-O2-C3-C4 -17°; C3-C4-C5-O6 -25°; C4-C5-O7-C8 179°; C5-O7-C8-C9 81°; O7-C8-C9-C10 -94°	0.022
3	C1-O2-C3-C4 0°; C3-C4-C5-O6 1°; C4-C5-O7-C8 179°; C5-O7-C8-C9 -82°; O7-C8-C9-C10 91°	0.056

### COC/C=C/C(=O)OCC(=O)O

conformer	shape	relative energy (eV)
1	C1-O2-C3-C4 180°; O2-C3-C4-C5 -1°; C4-C5-C6-O7 -1°; C5-C6-O8-C9 -178°; C6-O8-C9-C10 75°	0.000
2	C1-O2-C3-C4 180°; O2-C3-C4-C5 0°; C4-C5-C6-O7 -1°; C5-C6-O8-C9 180°; C6-O8-C9-C10 -70°	0.029
3	C1-O2-C3-C4 -180°; O2-C3-C4-C5 1°; C4-C5-C6-O7 -176°; C5-C6-O8-C9 -177°; C6-O8-C9-C10 74°	0.030
4	C1-O2-C3-C4 -82°; O2-C3-C4-C5 -9°; C4-C5-C6-O7 -2°; C5-C6-O8-C9 -176°; C6-O8-C9-C10 74°	0.036
5	C1-O2-C3-C4 -70°; O2-C3-C4-C5 129°; C4-C5-C6-O7 -2°; C5-C6-O8-C9 -176°; C6-O8-C9-C10 73°	0.044

### COC/C=C\C(=O)OCC(=O)O

conformer	shape	relative energy (eV)
1	C1-O2-C3-C4 -180°; O2-C3-C4-C5 180°; C4-C5-C6-O7 -1°; C5-C6-O8-C9 -177°; C6-O8-C9-C10 74°	0.000
2	C1-O2-C3-C4 -179°; O2-C3-C4-C5 179°; C4-C5-C6-O7 1°; C5-C6-O8-C9 180°; C6-O8-C9-C10 -70°	0.033
3	C1-O2-C3-C4 -179°; O2-C3-C4-C5 -180°; C4-C5-C6-O7 1°; C5-C6-O8-C9 -179°; C6-O8-C9-C10 71°	0.033
4	C1-O2-C3-C4 75°; O2-C3-C4-C5 -165°; C4-C5-C6-O7 -9°; C5-C6-O8-C9 -177°; C6-O8-C9-C10 73°	0.043
5	C1-O2-C3-C4 -76°; O2-C3-C4-C5 170°; C4-C5-C6-O7 6°; C5-C6-O8-C9 178°; C6-O8-C9-C10 -73°	0.044

### COC/C=C\C(=O)OCCOC

conformer	shape	relative energy (eV)
1	C1-O2-C3-C4 -179°; O2-C3-C4-C5 180°; C4-C5-C6-O7 1°; C5-C6-O8-C9 -180°; C6-O8-C9-C10 85°	0.000
2	C1-O2-C3-C4 180°; O2-C3-C4-C5 -178°; C4-C5-C6-O7 -2°; C5-C6-O8-C9 -177°; C6-O8-C9-C10 131°	0.018
3	C1-O2-C3-C4 -178°; O2-C3-C4-C5 172°; C4-C5-C6-O7 -168°; C5-C6-O8-C9 -176°; C6-O8-C9-C10 -179°	0.027
4	C1-O2-C3-C4 -178°; O2-C3-C4-C5 179°; C4-C5-C6-O7 2°; C5-C6-O8-C9 180°; C6-O8-C9-C10 -173°	0.028
5	C1-O2-C3-C4 76°; O2-C3-C4-C5 -172°; C4-C5-C6-O7 -5°; C5-C6-O8-C9 180°; C6-O8-C9-C10 -84°	0.047

### COC/C=C\C(=O)OCCc1ccccc1

conformer	shape	relative energy (eV)
1	C1-O2-C3-C4 -179°; O2-C3-C4-C5 179°; C4-C5-C6-O7 1°; C5-C6-O8-C9 -179°; C6-O8-C9-C10 83°	0.000
2	C1-O2-C3-C4 -179°; O2-C3-C4-C5 -179°; C4-C5-C6-O7 0°; C5-C6-O8-C9 -178°; C6-O8-C9-C10 79°	0.015
3	C1-O2-C3-C4 179°; O2-C3-C4-C5 -176°; C4-C5-C6-O7 -3°; C5-C6-O8-C9 -179°; C6-O8-C9-C10 76°	0.016
4	C1-O2-C3-C4 180°; O2-C3-C4-C5 -180°; C4-C5-C6-O7 0°; C5-C6-O8-C9 -180°; C6-O8-C9-C10 178°	0.020
5	C1-O2-C3-C4 -76°; O2-C3-C4-C5 170°; C4-C5-C6-O7 5°; C5-C6-O8-C9 178°; C6-O8-C9-C10 -78°	0.061